## Isomers, computed (isolated molecules, 298.15 K)

### C4H10N2O (±0.17 kcal/mol)

isomer: enthalpy above the lowest of these (kcal/mol)
N/C=N/CCCO: 0.0
N/C=N\CCCO: 1.3

### C10H15NO3 (±0.2 kcal/mol)

C=C[C@@H](CC(C)=O)N/C=C\OC(C)=O: 0.0
C=C[C@@H](CC(C)=O)N/C=C/OC(C)=O: 2.8

### C5H8F3NO2S (±0.2 kcal/mol)

CS(=O)(=O)C/C=N/CC(F)(F)F: 0.0
CS(=O)(=O)C/C=N\CC(F)(F)F: 4.6

### C6H7NO4 (±0.2 kcal/mol)

NC(=O)[C@@H]1C[C@H](C=O)OC1=O: 0.0
NC(=O)[C@@H]1C[C@@H](C=O)OC1=O: 0.0

### C7H12BrN4O2P (±0.2 kcal/mol)

CP(C)O/N=C(\Br)c1nn[nH]c1CCO: 0.0
CP(C)O/N=C(/Br)c1nn[nH]c1CCO: 1.8

### C15H20N4O3S2 (±0.3 kcal/mol)

NC(=O)c1ccc(CO[C@@H]2NS[C@H]3[C@@H](/C=N/O)[C@H](S)CC[C@H]32)cn1: 0.0
NC(=O)c1ccc(CO[C@@H]2NS[C@@H]3[C@@H](/C=N\O)[C@H](S)CC[C@@H]32)cn1: 2.5
NC(=O)c1ccc(CO[C@@H]2NS[C@@H]3[C@H](/C=N\O)[C@@H](S)CC[C@H]32)cn1: 3.3
NC(=O)c1ccc(CO[C@@H]2NS[C@@H]3[C@H](/C=N\O)[C@H](S)CC[C@@H]32)cn1: 4.5

### C10H13N5 (±0.7 kcal/mol)

C[C@@H]([C@@H]1CCc2[nH]cnc21)n1cnnc1: 0.0
CN(C)c1cccc2nc(NN)ncc12: 3.8

### C15H21N3O2 (±0.3 kcal/mol)

O=C(CNC[C@@]12CCNC[C@@H]1CO2)Nc1ccccc1: 0.0
O=C(CNC[C@@]12CCNC[C@H]1CO2)Nc1ccccc1: 15.6